Bond strengths (calculated, gas phase, 298.15 K, some bonds left out, ±0.02 eV)

**CC(=O)COCOCc1ccccc1**

| bond | radicals formed | bond dissociation enthalpy (eV) |
| --- | --- | --- |
| C-C | [CH3] (methyl radical) + O=[C]COCOCc1ccccc1 | 3.655 |
| C-C | C[C]=O (acetyl radical) + [CH2]OCOCc1ccccc1 | 3.438 |
| C-O | [CH2]C(C)=O + [O]COCc1ccccc1 | 3.359 |
| C-O | CC(=O)C[O] + [CH2]OCc1ccccc1 | 3.826 |
| C-O | [CH2]OCC(C)=O + [O]Cc1ccccc1 | 3.868 |
| C-O | CC(=O)COC[O] + [CH2]c1ccccc1 (benzyl radical) | 3.110 |
| C-C | [CH2]OCOCC(C)=O + [c]1ccccc1 (phenyl radical) | 4.333 |
| C-H | [CH2]C(=O)COCOCc1ccccc1 + [H] (hydrogen atom) | 4.223 |
| C-H | CC(=O)[CH]OCOCc1ccccc1 + [H] (hydrogen atom) | 3.721 |
| C-H | CC(=O)CO[CH]OCc1ccccc1 + [H] (hydrogen atom) | 4.164 |
| C-H | CC(=O)COCO[CH]c1ccccc1 + [H] (hydrogen atom) | 3.744 |
| C-H | CC(=O)COCOCc1[c]cccc1 + [H] (hydrogen atom) | 4.886 |
| C-H | CC(=O)COCOCc1c[c]ccc1 + [H] (hydrogen atom) | 4.888 |
| C-H | CC(=O)COCOCc1cc[c]cc1 + [H] (hydrogen atom) | 4.886 |

**CC(=O)NCOCOCC#N**

| bond | radicals formed | bond dissociation enthalpy (eV) |
| --- | --- | --- |
| C-C | [CH3] (methyl radical) + N#CCOCOCN[C]=O | 3.870 |
| C-N | C[C]=O (acetyl radical) + N#CCOCOC[NH] | 4.199 |
| C-N | CC([NH])=O + [CH2]OCOCC#N | 4.185 |
| C-O | [CH2]NC(C)=O + N#CCOC[O] | 3.552 |
| C-O | CC(=O)NC[O] + [CH2]OCC#N | 3.927 |
| C-O | [CH2]OCNC(C)=O + N#CC[O] | 4.015 |
| C-O | CC(=O)NCOC[O] + [CH2]C#N | 3.202 |
| C-C | [CH2]OCOCNC(C)=O + [C]#N | 5.005 |
| C-H | [CH2]C(=O)NCOCOCC#N + [H] (hydrogen atom) | 4.259 |
| N-H | CC(=O)[N]COCOCC#N + [H] (hydrogen atom) | 4.782 |
| C-H | CC(=O)N[CH]OCOCC#N + [H] (hydrogen atom) | 4.170 |
| C-H | CC(=O)NCO[CH]OCC#N + [H] (hydrogen atom) | 4.158 |

**CC(=O)NCOCOCN**

| bond | radicals formed | bond dissociation enthalpy (eV) |
| --- | --- | --- |
| C-C | [CH3] (methyl radical) + NCOCOCN[C]=O | 3.886 |
| C-N | C[C]=O (acetyl radical) + [NH]COCOCN | 4.238 |
| C-N | CC([NH])=O + [CH2]OCOCN | 4.211 |
| C-O | [CH2]NC(C)=O + NCOC[O] | 3.588 |
| C-O | CC(=O)NC[O] + [CH2]OCN | 3.887 |
| C-O | [CH2]OCNC(C)=O + NC[O] | 3.933 |
| C-O | CC(=O)NCOC[O] + [CH2]N | 3.627 |
| C-N | [CH2]OCOCNC(C)=O + [NH2] (amino radical) | 3.938 |
| C-H | [CH2]C(=O)NCOCOCN + [H] (hydrogen atom) | 4.271 |
| N-H | CC(=O)[N]COCOCN + [H] (hydrogen atom) | 4.724 |
| C-H | CC(=O)N[CH]OCOCN + [H] (hydrogen atom) | 4.178 |
| C-H | CC(=O)NCO[CH]OCN + [H] (hydrogen atom) | 4.251 |
| C-H | CC(=O)NCOCO[CH]N + [H] (hydrogen atom) | 4.202 |
| N-H | CC(=O)NCOCOC[NH] + [H] (hydrogen atom) | 4.453 |

**CC(=O)NCOCOC[N+](=O)[O-]**

| bond | radicals formed | bond dissociation enthalpy (eV) |
| --- | --- | --- |
| C-C | [CH3] (methyl radical) + O=[C]NCOCOC[N+](=O)[O-] | 3.904 |
| C-N | C[C]=O (acetyl radical) + [NH]COCOC[N+](=O)[O-] | 4.302 |
| C-N | CC([NH])=O + [CH2]OCOC[N+](=O)[O-] | 4.265 |
| C-O | [CH2]NC(C)=O + [O]COC[N+](=O)[O-] | 3.599 |
| C-O | CC(=O)NC[O] + [CH2]OC[N+](=O)[O-] | 4.030 |
| C-O | [CH2]OCNC(C)=O + [O]C[N+](=O)[O-] | 4.041 |
| C-O | CC(=O)NCOC[O] + [CH2][N+](=O)[O-] | 3.758 |
| C-H | [CH2]C(=O)NCOCOC[N+](=O)[O-] + [H] (hydrogen atom) | 4.312 |
| N-H | CC(=O)[N]COCOC[N+](=O)[O-] + [H] (hydrogen atom) | 4.789 |
| C-H | CC(=O)N[CH]OCOC[N+](=O)[O-] + [H] (hydrogen atom) | 4.352 |
| C-H | CC(=O)NCOCO[CH][N+](=O)[O-] + [H] (hydrogen atom) | 4.056 |
| C-N | [CH2]OCOCNC(C)=O + O=[N+][O-] | 2.678 |